Bond lengths and angles (calculated, isolated molecules, atoms numbered as in the SMILES, hydrogens last)

CC(C)c1cnc(S(C)(=O)=O)n1CN:

bond: length (Å)
- C1-C2: 1.525
- C2-C3: 1.531
- C2-C4: 1.496
- C4:C5: 1.373
- C5:N6: 1.375
- N6:C7: 1.311
- C7-S8: 1.758
- S8-C9: 1.756
- S8=O10: 1.433
- S8=O11: 1.438
- C7:N12: 1.359
- N12-C13: 1.475
- C13-N14: 1.432
- N12:C4: 1.380

angle: value (degrees)
- C1-C2-C3: 110.4
- C1-C2-C4: 110.5
- C3-C2-C4: 111.0
- C2-C4-C5: 131.5
- C2-C4-N12: 123.0
- C5-C4-N12: 105.5
- C4-C5-N6: 111.0
- C5-N6-C7: 104.1
- N6-C7-S8: 124.1
- N6-C7-N12: 113.5
- S8-C7-N12: 122.3
- C7-S8-C9: 102.0
- C7-S8-O10: 108.8
- C7-S8-O11: 107.6

CC(C)c1cnc2cc(/C=C\[C@@]3(CO)CCCNC3)ncc2n1:

bond: length (Å)
- C1-C2: 1.527
- C2-C3: 1.529
- C2-C4: 1.505
- C4:C5: 1.435
- C5:N6: 1.306
- N6:C7: 1.368
- C7:C8: 1.405
- C8:C9: 1.379
- C9-C10: 1.472
- C10=C11: 1.343
- C11-C12: 1.514
- C12-C13: 1.545
- C13-O14: 1.406
- C12-C15: 1.544
- C15-C16: 1.526
- C16-C17: 1.525
- C17-N18: 1.456
- N18-C19: 1.454
- C9:N20: 1.365
- N20:C21: 1.313
- C21:C22: 1.412
- C22:N23: 1.363
- N23:C4: 1.310
- C22:C7: 1.405
- C19-C12: 1.540

angle: value (degrees)
- C1-C2-C3: 111.0
- C1-C2-C4: 111.9
- C3-C2-C4: 110.3
- C2-C4-C5: 120.5
- C2-C4-N23: 118.6
- C5-C4-N23: 120.9
- C4-C5-N6: 124.1
- C5-N6-C7: 115.4
- N6-C7-C8: 120.6
- N6-C7-C22: 120.9
- C8-C7-C22: 118.5
- C7-C8-C9: 119.5
- C8-C9-C10: 119.8
- C8-C9-N20: 121.8

CC(C)c1cnc2ccccc2c1:

bond: length (Å)
- C1-C2: 1.528
- C2-C3: 1.528
- C2-C4: 1.508
- C4:C5: 1.422
- C5:N6: 1.311
- N6:C7: 1.365
- C7:C8: 1.414
- C8:C9: 1.371
- C9:C10: 1.413
- C10:C11: 1.371
- C11:C12: 1.415
- C12:C13: 1.414
- C13:C4: 1.369
- C12:C7: 1.415

angle: value (degrees)
- C1-C2-C3: 110.8
- C1-C2-C4: 111.4
- C3-C2-C4: 111.3
- C2-C4-C5: 120.5
- C2-C4-C13: 122.4
- C5-C4-C13: 117.1
- C4-C5-N6: 125.2
- C5-N6-C7: 117.5
- N6-C7-C8: 118.3
- N6-C7-C12: 122.3
- C8-C7-C12: 119.4
- C7-C8-C9: 120.3
- C8-C9-C10: 120.5
- C9-C10-C11: 120.3

CC(C)c1cncc(NS(=O)(=O)c2nc(Br)ns2)c1Br:

bond: length (Å)
- C1-C2: 1.532
- C2-C3: 1.525
- C2-C4: 1.510
- C4:C5: 1.396
- C5:N6: 1.334
- N6:C7: 1.329
- C7:C8: 1.395
- C8-N9: 1.419
- N9-S10: 1.640
- S10=O11: 1.417
- S10=O12: 1.422
- S10-C13: 1.772
- C13:N14: 1.307
- N14:C15: 1.360
- C15-Br16: 1.863
- C15:N17: 1.312
- N17:S18: 1.643
- C8:C19: 1.395
- C19-Br20: 1.889
- C19:C4: 1.395
- S18:C13: 1.703

angle: value (degrees)
- C1-C2-C3: 110.4
- C1-C2-C4: 109.8
- C3-C2-C4: 113.4
- C2-C4-C5: 121.9
- C2-C4-C19: 122.4
- C5-C4-C19: 115.7
- C4-C5-N6: 125.2
- C5-N6-C7: 117.7
- N6-C7-C8: 122.9
- C7-C8-N9: 120.2
- C7-C8-C19: 118.0
- N9-C8-C19: 121.8
- C8-N9-S10: 118.8
- N9-S10-O11: 106.3

CC(C)c1cncc(O[C@@]23CCCC[C@@H]2O3)n1:

bond: length (Å)
- C1-C2: 1.528
- C2-C3: 1.527
- C2-C4: 1.505
- C4:C5: 1.383
- C5:N6: 1.344
- N6:C7: 1.319
- C7:C8: 1.405
- C8-O9: 1.349
- O9-C10: 1.410
- C10-C11: 1.500
- C11-C12: 1.526
- C12-C13: 1.525
- C13-C14: 1.528
- C14-C15: 1.506
- C15-O16: 1.456
- C8:N17: 1.315
- N17:C4: 1.347
- C15-C10: 1.457
- O16-C10: 1.395

angle: value (degrees)
- C1-C2-C3: 110.8
- C1-C2-C4: 110.2
- C3-C2-C4: 110.6
- C2-C4-C5: 122.7
- C2-C4-N17: 116.6
- C5-C4-N17: 120.7
- C4-C5-N6: 122.3
- C5-N6-C7: 116.9
- N6-C7-C8: 120.7
- C7-C8-O9: 116.9
- C7-C8-N17: 122.6
- O9-C8-N17: 120.5
- C8-O9-C10: 116.3
- O9-C10-C11: 114.1